Bond dissociation enthalpy by substituent (computed, gas phase, 298.15 K, ±2 kJ/mol)

{"substituent": "carboxy", "molecule": "O=C(O)CCCO", "product": "O=C(O)CC[CH]O + [H]", "bond_dissociation_enthalpy_kj_per_mol": 388.9}
{"substituent": "hydroxy", "molecule": "OCCCO", "product": "O[CH]CCO + [H]", "bond_dissociation_enthalpy_kj_per_mol": 391.1}
{"substituent": "carboxymethyl", "molecule": "O=C(O)CCCCO", "product": "O=C(O)CCC[CH]O + [H]", "bond_dissociation_enthalpy_kj_per_mol": 394.8}
{"substituent": "phenyl", "molecule": "OCCCc1ccccc1", "product": "O[CH]CCc1ccccc1 + [H]", "bond_dissociation_enthalpy_kj_per_mol": 395.3}
{"substituent": "2-thienyl", "molecule": "OCCCc1cccs1", "product": "O[CH]CCc1cccs1 + [H]", "bond_dissociation_enthalpy_kj_per_mol": 396.1}
{"substituent": "4-pyridyl", "molecule": "OCCCc1ccncc1", "product": "O[CH]CCc1ccncc1 + [H]", "bond_dissociation_enthalpy_kj_per_mol": 398.3}
{"substituent": "cyano", "molecule": "N#CCCCO", "product": "N#CCC[CH]O + [H]", "bond_dissociation_enthalpy_kj_per_mol": 399.2}
{"substituent": "oxiranyl", "molecule": "OCCCC1CO1", "product": "O[CH]CCC1CO1 + [H]", "bond_dissociation_enthalpy_kj_per_mol": 406.0}

{"substituent": "methoxy", "molecule": "COc1cc2ccc(C(C)=O)cc2o1", "product": "COc1cc2c[c]c(C(C)=O)cc2o1 + [H]", "bond_dissociation_enthalpy_kj_per_mol": 469.4}
{"substituent": "hydroxy", "molecule": "CC(=O)c1ccc2cc(O)oc2c1", "product": "CC(=O)c1[c]cc2cc(O)oc2c1 + [H]", "bond_dissociation_enthalpy_kj_per_mol": 469.7}
{"substituent": "vinyl", "molecule": "C=Cc1cc2ccc(C(C)=O)cc2o1", "product": "C=Cc1cc2c[c]c(C(C)=O)cc2o1 + [H]", "bond_dissociation_enthalpy_kj_per_mol": 470.0}
{"substituent": "methylthio", "molecule": "CSc1cc2ccc(C(C)=O)cc2o1", "product": "CSc1cc2c[c]c(C(C)=O)cc2o1 + [H]", "bond_dissociation_enthalpy_kj_per_mol": 470.1}
{"substituent": "H", "molecule": "CC(=O)c1ccc2ccoc2c1", "product": "CC(=O)c1[c]cc2ccoc2c1 + [H]", "bond_dissociation_enthalpy_kj_per_mol": 470.2}
{"substituent": "ethynyl", "molecule": "C#Cc1cc2ccc(C(C)=O)cc2o1", "product": "C#Cc1cc2c[c]c(C(C)=O)cc2o1 + [H]", "bond_dissociation_enthalpy_kj_per_mol": 470.8}
{"substituent": "formyl", "molecule": "CC(=O)c1ccc2cc(C=O)oc2c1", "product": "CC(=O)c1[c]cc2cc(C=O)oc2c1 + [H]", "bond_dissociation_enthalpy_kj_per_mol": 471.0}
{"substituent": "trifluoromethyl", "molecule": "CC(=O)c1ccc2cc(C(F)(F)F)oc2c1", "product": "CC(=O)c1[c]cc2cc(C(F)(F)F)oc2c1 + [H]", "bond_dissociation_enthalpy_kj_per_mol": 471.6}

{"substituent": "tert-butyl", "molecule": "CC(C)(C)C(N)C(=O)OC[N+](=O)[O-]", "product": "CC(C)(C)C([NH])C(=O)OC[N+](=O)[O-] + [H]", "bond_dissociation_enthalpy_kj_per_mol": 423.8}
{"substituent": "isopropyl", "molecule": "CC(C)C(N)C(=O)OC[N+](=O)[O-]", "product": "CC(C)C([NH])C(=O)OC[N+](=O)[O-] + [H]", "bond_dissociation_enthalpy_kj_per_mol": 424.9}
{"substituent": "cyclopropyl", "molecule": "NC(C(=O)OC[N+](=O)[O-])C1CC1", "product": "[NH]C(C(=O)OC[N+](=O)[O-])C1CC1 + [H]", "bond_dissociation_enthalpy_kj_per_mol": 426.1}
{"substituent": "aminomethyl", "molecule": "NCC(N)C(=O)OC[N+](=O)[O-]", "product": "[NH]C(CN)C(=O)OC[N+](=O)[O-] + [H]", "bond_dissociation_enthalpy_kj_per_mol": 427.9}
{"substituent": "methoxycarbonyl", "molecule": "COC(=O)C(N)C(=O)OC[N+](=O)[O-]", "product": "COC(=O)C([NH])C(=O)OC[N+](=O)[O-] + [H]", "bond_dissociation_enthalpy_kj_per_mol": 429.9}
{"substituent": "bromo", "molecule": "NC(Br)C(=O)OC[N+](=O)[O-]", "product": "[NH]C(Br)C(=O)OC[N+](=O)[O-] + [H]", "bond_dissociation_enthalpy_kj_per_mol": 440.0}
{"substituent": "fluoro", "molecule": "NC(F)C(=O)OC[N+](=O)[O-]", "product": "[NH]C(F)C(=O)OC[N+](=O)[O-] + [H]", "bond_dissociation_enthalpy_kj_per_mol": 445.3}
{"substituent": "chloro", "molecule": "NC(Cl)C(=O)OC[N+](=O)[O-]", "product": "[NH]C(Cl)C(=O)OC[N+](=O)[O-] + [H]", "bond_dissociation_enthalpy_kj_per_mol": 447.2}